Reaction enthalpies from bond strengths (computed, isolated molecules, 298.15 K, bond dissociation enthalpies in kcal/mol, ±0.5 kcal/mol)

N#Cc1cc(CN)[nH]n1 + chlorine (ClCl) -> N#Cc1cc(Cl)[nH]n1 + NCCl: ΔH -18.2 kcal/mol
  broken: C-C in N#Cc1cc(CN)[nH]n1 106.2, Cl-Cl in chlorine (ClCl) 57.8
  formed: C-Cl in N#Cc1cc(Cl)[nH]n1 100.3, C-Cl in NCCl 81.9

NC(=O)c1cc(Br)[nH]n1 + chloromethane (CCl) -> CC(=O)c1cc(Br)[nH]n1 + NCl: ΔH 36.9 kcal/mol
  broken: C-N in NC(=O)c1cc(Br)[nH]n1 102.5, C-Cl in chloromethane (CCl) 83.6
  formed: C-C in CC(=O)c1cc(Br)[nH]n1 87.9, N-Cl in NCl 61.3